# Computed conformers (isolated molecules, atoms numbered as in the SMILES, hydrogens last, ±0.4 kJ/mol)

## CP(C)[C@@]1(C(=O)Oc2nnno2)CCc2ccccc2C1

conformer  shape                                                                    relative energy (kJ/mol)
1          C1-P2-C4-C5 -52°; P2-C4-C5-O6 85°; C4-C5-O7-C8 174°; C5-O7-C8-N9 -98°    0.00
2          C1-P2-C4-C5 -59°; P2-C4-C5-O6 84°; C4-C5-O7-C8 173°; C5-O7-C8-N9 -95°    6.20
3          C1-P2-C4-C5 -60°; P2-C4-C5-O6 83°; C4-C5-O7-C8 176°; C5-O7-C8-N9 108°    7.33
4          C1-P2-C4-C5 -149°; P2-C4-C5-O6 106°; C4-C5-O7-C8 166°; C5-O7-C8-N9 -78°  12.97
5          C1-P2-C4-C5 78°; P2-C4-C5-O6 -98°; C4-C5-O7-C8 -177°; C5-O7-C8-N9 -107°  13.21

## CP(C)[C@@]1(C(C)(C)C)CCCC[C@H]2CCC[C@@H]21

conformer  shape                                relative energy (kJ/mol)
1          C1-P2-C4-C5 -164°; P2-C4-C5-C6 86°   0.00
2          C1-P2-C4-C5 98°; P2-C4-C5-C6 64°     3.10
3          C1-P2-C4-C5 -162°; P2-C4-C5-C6 -40°  9.61

## CP(C)[C@@]1(C(C)(C)C)CCCC[C@H]2CCC[C@H]21

conformer  shape                                 relative energy (kJ/mol)
1          C1-P2-C4-C5 -67°; P2-C4-C5-C6 46°     0.00
2          C1-P2-C4-C5 -85°; P2-C4-C5-C6 168°    6.37
3          C1-P2-C4-C5 -87°; P2-C4-C5-C6 170°    7.75
4          C1-P2-C4-C5 90°; P2-C4-C5-C6 -170°    11.12
5          C1-P2-C4-C5 -154°; P2-C4-C5-C6 -157°  14.68

## CP(C)[C@@]1(C(C)(C)[Si](C)(C)C)C[C@@H](CN)[C@H](O)C1

conformer  shape                                                                                                                                relative energy (kJ/mol)
1          C1-P2-C4-C5 172°; P2-C4-C5-C6 -79°; C4-C5-Si8-C9 44°; C12-C13-C14-N15 177°; C13-C14-N15-H45 -169°; hydrogen bond O17-H···N15 2.11 Å  0.00
2          C1-P2-C4-C5 -86°; P2-C4-C5-C6 64°; C4-C5-Si8-C9 -153°; C12-C13-C14-N15 177°; C13-C14-N15-H45 72°; hydrogen bond O17-H···N15 2.11 Å   1.56
3          C1-P2-C4-C5 -89°; P2-C4-C5-C6 -63°; C4-C5-Si8-C9 176°; C12-C13-C14-N15 177°; C13-C14-N15-H45 72°; hydrogen bond O17-H···N15 2.12 Å   1.84
4          C1-P2-C4-C5 171°; P2-C4-C5-C6 -74°; C4-C5-Si8-C9 60°; C12-C13-C14-N15 178°; C13-C14-N15-H45 74°; hydrogen bond O17-H···N15 2.12 Å    9.35

## CP(C)[C@@]1(C(C)(C)[Si](C)(C)C)C[C@H](CN)[C@H](O)C1

conformer  shape                                                                                                                                  relative energy (kJ/mol)
1          C1-P2-C4-C5 154°; P2-C4-C5-C6 -67°; C4-C5-Si8-C9 -82°; C12-C13-C14-N15 -171°; C13-C14-N15-H45 -179°; hydrogen bond O17-H···N15 2.11 Å  0.00
2          C1-P2-C4-C5 -72°; P2-C4-C5-C6 78°; C4-C5-Si8-C9 -43°; C12-C13-C14-N15 -60°; C13-C14-N15-H45 72°; hydrogen bond O17-H···N15 1.90 Å      1.56
3          C1-P2-C4-C5 155°; P2-C4-C5-C6 -68°; C4-C5-Si8-C9 -82°; C12-C13-C14-N15 -56°; C13-C14-N15-H45 78°; hydrogen bond O17-H···N15 1.96 Å     5.99
4          C1-P2-C4-C5 -172°; P2-C4-C5-C6 80°; C4-C5-Si8-C9 -162°; C12-C13-C14-N15 66°; C13-C14-N15-H45 175°                                      12.54

## CP(C)[C@@]1([C@@H](CC[C@@H]2CCCN2)Cc2cnnnc2)CCCCN1

conformer  shape                                                                                                                          relative energy (kJ/mol)
1          C1-P2-C4-C5 50°; P2-C4-C5-C6 53°; C4-C5-C6-C7 76°; C5-C6-C7-C8 169°; C6-C7-C8-C9 172°; P2 on C4 axial; C5 on C4 equatorial     0.00
2          C1-P2-C4-C5 -41°; P2-C4-C5-C6 -59°; C4-C5-C6-C7 -151°; C5-C6-C7-C8 57°; C6-C7-C8-C9 155°; P2 on C4 axial; C5 on C4 equatorial  0.68
3          C1-P2-C4-C5 98°; P2-C4-C5-C6 -56°; C4-C5-C6-C7 -163°; C5-C6-C7-C8 177°; C6-C7-C8-C9 -63°; P2 on C4 axial; C5 on C4 equatorial  1.20
4          C1-P2-C4-C5 -69°; P2-C4-C5-C6 76°; C4-C5-C6-C7 -151°; C5-C6-C7-C8 170°; C6-C7-C8-C9 66°                                        4.31
5          C1-P2-C4-C5 83°; P2-C4-C5-C6 -65°; C4-C5-C6-C7 -154°; C5-C6-C7-C8 -171°; C6-C7-C8-C9 -64°                                      5.57